## Bond lengths and angles of NC[C@H]1c2nn[nH]c2[C@H](OC(F)(F)F)C[C@@H]1C(F)(F)F, computed (isolated molecules, atoms numbered as in the SMILES, hydrogens last)

{"bond": "N1-C2", "length_angstrom": 1.462}
{"bond": "C2-C3", "length_angstrom": 1.535}
{"bond": "C3-C4", "length_angstrom": 1.494}
{"bond": "C4:N5", "length_angstrom": 1.362}
{"bond": "N5:N6", "length_angstrom": 1.304}
{"bond": "N6:N7", "length_angstrom": 1.341}
{"bond": "N7:C8", "length_angstrom": 1.350}
{"bond": "C8-C9", "length_angstrom": 1.483}
{"bond": "C9-O10", "length_angstrom": 1.447}
{"bond": "O10-C11", "length_angstrom": 1.336}
{"bond": "C11-F12", "length_angstrom": 1.315}
{"bond": "C11-F13", "length_angstrom": 1.350}
{"bond": "C11-F14", "length_angstrom": 1.334}
{"bond": "C9-C15", "length_angstrom": 1.519}
{"bond": "C15-C16", "length_angstrom": 1.536}
{"bond": "C16-C17", "length_angstrom": 1.514}
{"bond": "C17-F18", "length_angstrom": 1.337}
{"bond": "C17-F19", "length_angstrom": 1.341}
{"bond": "C17-F20", "length_angstrom": 1.340}
{"bond": "C16-C3", "length_angstrom": 1.545}
{"bond": "C8:C4", "length_angstrom": 1.366}
{"bond": "N1-H21", "length_angstrom": 1.010}
{"bond": "N1-H22", "length_angstrom": 1.012}
{"bond": "C2-H23", "length_angstrom": 1.086}
{"bond": "C2-H24", "length_angstrom": 1.092}
{"bond": "C3-H25", "length_angstrom": 1.093}
{"bond": "N7-H26", "length_angstrom": 1.005}
{"bond": "C9-H27", "length_angstrom": 1.091}
{"bond": "C15-H28", "length_angstrom": 1.091}
{"bond": "C15-H29", "length_angstrom": 1.088}
{"bond": "C16-H30", "length_angstrom": 1.093}

{"angle": "N1-C2-C3", "value_degrees": 110.0}
{"angle": "C2-C3-C4", "value_degrees": 108.7}
{"angle": "C2-C3-C16", "value_degrees": 113.0}
{"angle": "C4-C3-C16", "value_degrees": 108.2}
{"angle": "C3-C4-N5", "value_degrees": 125.2}
{"angle": "C3-C4-C8", "value_degrees": 126.2}
{"angle": "N5-C4-C8", "value_degrees": 108.5}
{"angle": "C4-N5-N6", "value_degrees": 108.8}
{"angle": "N5-N6-N7", "value_degrees": 107.4}
{"angle": "N6-N7-C8", "value_degrees": 111.0}
{"angle": "N7-C8-C9", "value_degrees": 130.8}
{"angle": "N7-C8-C4", "value_degrees": 104.3}
{"angle": "C9-C8-C4", "value_degrees": 124.9}
{"angle": "C8-C9-O10", "value_degrees": 111.6}